Calculated bond strengths (isolated molecules, 298.15 K, ±0.5 kcal/mol)

**CC(=O)NCCC#N**

{"bond": "C-C", "radicals_formed": "[CH2]CNC(C)=O + [C]#N", "bond_dissociation_enthalpy_kcal_per_mol": 122.6}
{"bond": "N-H", "radicals_formed": "CC(=O)[N]CCC#N + hydrogen atom ([H])", "bond_dissociation_enthalpy_kcal_per_mol": 109.9}
{"bond": "C-H", "radicals_formed": "[CH2]C(=O)NCCC#N + hydrogen atom ([H])", "bond_dissociation_enthalpy_kcal_per_mol": 98.5}
{"bond": "C-N", "radicals_formed": "CC([NH])=O + [CH2]CC#N", "bond_dissociation_enthalpy_kcal_per_mol": 97.9}
{"bond": "C-N", "radicals_formed": "acetyl radical (C[C]=O) + N#CCC[NH]", "bond_dissociation_enthalpy_kcal_per_mol": 97.4}
{"bond": "C-H", "radicals_formed": "CC(=O)NC[CH]C#N + hydrogen atom ([H])", "bond_dissociation_enthalpy_kcal_per_mol": 95.3}
{"bond": "C-H", "radicals_formed": "CC(=O)N[CH]CC#N + hydrogen atom ([H])", "bond_dissociation_enthalpy_kcal_per_mol": 95.2}
{"bond": "C-C", "radicals_formed": "methyl radical ([CH3]) + N#CCCN[C]=O", "bond_dissociation_enthalpy_kcal_per_mol": 89.9}
{"bond": "C-C", "radicals_formed": "[CH2]NC(C)=O + [CH2]C#N", "bond_dissociation_enthalpy_kcal_per_mol": 78.1}

**CS(=O)C1CC=CCC1**

{"bond": "C-H", "radicals_formed": "CS(=O)C1CC=[C]CC1 + hydrogen atom ([H])", "bond_dissociation_enthalpy_kcal_per_mol": 109.9}
{"bond": "C-H", "radicals_formed": "CS(=O)C1C[C]=CCC1 + hydrogen atom ([H])", "bond_dissociation_enthalpy_kcal_per_mol": 109.6}
{"bond": "C-H", "radicals_formed": "[CH2]S(=O)C1CC=CCC1 + hydrogen atom ([H])", "bond_dissociation_enthalpy_kcal_per_mol": 100.8}
{"bond": "C-H", "radicals_formed": "CS(=O)C1[CH]CC=CC1 + hydrogen atom ([H])", "bond_dissociation_enthalpy_kcal_per_mol": 96.6}
{"bond": "C-H", "radicals_formed": "CS(=O)[C]1CC=CCC1 + hydrogen atom ([H])", "bond_dissociation_enthalpy_kcal_per_mol": 96.4}
{"bond": "C-H", "radicals_formed": "CS(=O)C1C[CH]C=CC1 + hydrogen atom ([H])", "bond_dissociation_enthalpy_kcal_per_mol": 84.4}
{"bond": "C-H", "radicals_formed": "CS(=O)C1[CH]C=CCC1 + hydrogen atom ([H])", "bond_dissociation_enthalpy_kcal_per_mol": 82.5}
{"bond": "C-S", "radicals_formed": "methyl radical ([CH3]) + O=[S]C1CC=CCC1", "bond_dissociation_enthalpy_kcal_per_mol": 54.2}
{"bond": "C-S", "radicals_formed": "C[S]=O + [CH]1CC=CCC1", "bond_dissociation_enthalpy_kcal_per_mol": 53.9}

**O=[N+]([O-])C1COC(F)C1**

{"bond": "C-F", "radicals_formed": "O=[N+]([O-])C1C[CH]OC1 + fluorine atom ([F])", "bond_dissociation_enthalpy_kcal_per_mol": 117.1}
{"bond": "C-H", "radicals_formed": "O=[N+]([O-])C1CO[C](F)C1 + hydrogen atom ([H])", "bond_dissociation_enthalpy_kcal_per_mol": 101.7}
{"bond": "C-H", "radicals_formed": "O=[N+]([O-])C1[CH]C(F)OC1 + hydrogen atom ([H])", "bond_dissociation_enthalpy_kcal_per_mol": 100.9}
{"bond": "C-H", "radicals_formed": "O=[N+]([O-])C1[CH]OC(F)C1 + hydrogen atom ([H])", "bond_dissociation_enthalpy_kcal_per_mol": 95.3}
{"bond": "C-H", "radicals_formed": "O=[N+]([O-])[C]1COC(F)C1 + hydrogen atom ([H])", "bond_dissociation_enthalpy_kcal_per_mol": 95.1}
{"bond": "C-N", "radicals_formed": "O=[N+][O-] + FC1C[CH]CO1", "bond_dissociation_enthalpy_kcal_per_mol": 58.6}

**C[SiH2][N+](=O)[O-]**

{"bond": "C-H", "radicals_formed": "[CH2][SiH2][N+](=O)[O-] + hydrogen atom ([H])", "bond_dissociation_enthalpy_kcal_per_mol": 102.2}
{"bond": "C-Si", "radicals_formed": "methyl radical ([CH3]) + O=[N+]([O-])[SiH2]", "bond_dissociation_enthalpy_kcal_per_mol": 93.7}
{"bond": "Si-H", "radicals_formed": "C[SiH][N+](=O)[O-] + hydrogen atom ([H])", "bond_dissociation_enthalpy_kcal_per_mol": 93.4}
{"bond": "N-Si", "radicals_formed": "C[SiH2] + O=[N+][O-]", "bond_dissociation_enthalpy_kcal_per_mol": 68.6}